Electron affinities of radicals (computed, isolated molecules, 298.15 K, ±0.4 kcal/mol):

| radical | anion | electron affinity (kcal/mol) |
| --- | --- | --- |
| CC([S])CC(F)(F)F | CC([S-])CC(F)(F)F | 57.5 |
| CC([S])CC(N)=O | CC([S-])CC(N)=O | 63.2 |
| CC(S)[CH]C(N)=O | CC(S)[CH-]C(N)=O | 42.2 |
| CC([S])CC1CC1 | CC([S-])CC1CC1 | 49.4 |
| CC([S])CCN | CC([S-])CCN | 52.2 |